Calculated geometry and vibrations (isolated molecules, Å, at the energy minimum):

**COc1ccc([C@H]2C=C[C@@H](C(=O)O)C=C2)cc1, C14H14O3**

Frequencies (harmonic, cm-1): 28, 36, 44, 62, 103, 105, 173, 200, 213, 256, 268, 296, 362, 390, 404, 424, 461, 494, 550, 557, 573, 586, 607, 640, 648, 709, 730, 750, 764, 806, 831, 844, 874, 907, 920, 948, 958, 983, 994, 998, 1006, 1024, 1031, 1083, 1114, 1128, 1159, 1183, 1185, 1200, 1212, 1215, 1222, 1263, 1278, 1291, 1337, 1345, 1354, 1361, 1385, 1406, 1440, 1456, 1480, 1506, 1518, 1553, 1629, 1661, 1687, 1734, 1812, 3013, 3021, 3034, 3089, 3157, 3162, 3163, 3169, 3171, 3184, 3186, 3204, 3218, 3769
Zero-point energy: 157.7 kcal/mol
Entropy at 298.15 K (vibrations below 60 cm^-1 counted as 60): 516.3 J/(mol K)
Rotational constants (GHz): 0.915, 0.253, 0.218

31
C14H14O3
C -0.931 0.050 -0.783
H -2.306 -0.123 -2.423
C 0.259 0.633 -0.361
C -0.972 -2.183 0.296
C -1.381 0.319 -2.076
H -2.586 0.663 1.445
O 1.500 -2.505 3.676
H 3.124 2.327 -2.737
O 1.165 2.521 -3.392
H -2.663 -1.082 -0.348
C -1.967 -0.225 1.463
C -0.571 -1.848 2.736
C 0.992 1.466 -1.203
H 2.393 -2.192 3.868
O 1.331 -0.367 3.027
H 2.744 3.677 -3.828
H -0.945 -2.518 3.515
C 0.833 -1.453 3.156
C -0.663 1.146 -2.926
C 0.529 1.723 -2.491
H 1.910 1.902 -0.841
H -0.846 -2.777 -0.600
C -0.464 -2.621 1.447
C -1.453 -0.643 2.617
C -1.703 -0.881 0.139
H -1.655 -0.095 3.528
H -1.008 1.358 -3.928
H 0.624 0.444 0.642
H 0.070 -3.562 1.487
C 2.390 3.096 -2.983
H 2.252 3.752 -2.122

**COc1ccc([C@H]2C=C[C@H](C(F)F)C=C2)cc1, C14H14F2O**

Frequencies (harmonic, cm-1): 22, 22, 54, 86, 94, 100, 150, 186, 217, 270, 277, 306, 357, 388, 420, 430, 440, 484, 498, 549, 554, 584, 587, 636, 656, 702, 736, 767, 808, 824, 846, 876, 912, 928, 945, 979, 989, 996, 1008, 1027, 1031, 1083, 1088, 1105, 1121, 1126, 1158, 1183, 1186, 1194, 1213, 1221, 1226, 1255, 1284, 1292, 1337, 1341, 1359, 1361, 1388, 1411, 1418, 1443, 1455, 1479, 1507, 1517, 1552, 1630, 1663, 1684, 1731, 3005, 3018, 3022, 3090, 3099, 3158, 3161, 3162, 3171, 3176, 3186, 3188, 3205, 3219
Zero-point energy: 156.7 kcal/mol
Entropy at 298.15 K (vibrations below 60 cm^-1 counted as 60): 516.0 J/(mol K)
Rotational constants (GHz): 1.789, 0.164, 0.164

31
C14H14F2O
H 0.046 -1.897 -2.844
H -0.715 -1.385 -0.540
C -2.387 -0.362 4.186
F -3.723 -0.113 4.243
C 0.013 0.690 1.056
C 2.630 0.246 -4.887
C -1.987 -0.753 2.776
C -0.001 -0.737 -1.032
C 0.417 -1.030 -2.316
F -2.145 -1.390 5.043
C 1.834 0.921 -2.302
H -1.795 1.768 0.395
C 0.486 0.386 -0.354
C 0.360 -0.434 1.989
C -1.459 0.990 1.070
H 2.251 1.261 -5.013
H 2.782 -0.207 -5.861
H 1.401 -0.735 2.010
H -2.578 -1.648 2.554
H -3.398 0.609 1.759
H 2.547 1.578 -2.774
H -1.860 0.519 4.553
C 1.340 -0.200 -2.959
C -2.351 0.344 1.820
H 0.552 1.588 1.380
H 1.790 2.074 -0.498
C 1.399 1.200 -1.004
H 3.579 0.278 -4.349
H -0.196 -1.902 3.374
O 1.691 -0.572 -4.218
C -0.525 -1.089 2.740